Conformers (calculated, gas phase, atoms numbered as in the SMILES, hydrogens last, from a machine-learned potential, ±0.4 kJ/mol):

C[C@H](Cc1cnn[nH]1)c1nncnc1OC(F)(F)F:

conformer: shape, ΔE (kJ/mol)
1: C1-C2-C3-C4 174°; C2-C3-C4-C5 -91°; C1-C2-C9-N10 101°; N13-C14-O15-C16 2°; C14-O15-C16-F17 -62°, 0.0
2: C1-C2-C3-C4 -43°; C2-C3-C4-C5 111°; C1-C2-C9-N10 103°; N13-C14-O15-C16 2°; C14-O15-C16-F17 -62°; hydrogen bond N8-H···N10 2.16 Å, 0.2
3: C1-C2-C3-C4 -173°; C2-C3-C4-C5 147°; C1-C2-C9-N10 -116°; N13-C14-O15-C16 -2°; C14-O15-C16-F17 -179°, 11.4

C[C@H](Cc1cnncn1)[C@H]1C[C@@H](C(N)=O)N([C@H](C)Cl)[C@@H]1Cl:

1: C1-C2-C3-C4 -67°; C2-C3-C4-C5 -101°; C1-C2-C10-C11 -69°; C11-C12-C13-N14 81°; C12-C13-N14-H34 30°, 0.0
2: C1-C2-C3-C4 -71°; C2-C3-C4-C5 -106°; C1-C2-C10-C11 -180°; C11-C12-C13-N14 -152°; C12-C13-N14-H34 11°, 0.7
3: C1-C2-C3-C4 74°; C2-C3-C4-C5 -112°; C1-C2-C10-C11 76°; C11-C12-C13-N14 -10°; C12-C13-N14-H34 22°, 1.3
4: C1-C2-C3-C4 -62°; C2-C3-C4-C5 94°; C1-C2-C10-C11 -179°; C11-C12-C13-N14 -166°; C12-C13-N14-H34 6°, 1.7
5: C1-C2-C3-C4 -64°; C2-C3-C4-C5 -94°; C1-C2-C10-C11 -171°; C11-C12-C13-N14 141°; C12-C13-N14-H34 -6°, 2.4

C[C@H](Cc1cnncn1)[C@@H]1C[C@H](C(N)=O)N([C@H](C)Cl)[C@@H]1Cl:

1: C1-C2-C3-C4 161°; C2-C3-C4-C5 -77°; C1-C2-C10-C11 -53°; C11-C12-C13-N14 -97°; C12-C13-N14-H34 6°, 0.0
2: C1-C2-C3-C4 62°; C2-C3-C4-C5 -113°; C1-C2-C10-C11 -58°; C11-C12-C13-N14 -96°; C12-C13-N14-H34 6°, 0.7
3: C1-C2-C3-C4 61°; C2-C3-C4-C5 -130°; C1-C2-C10-C11 -61°; C11-C12-C13-N14 -97°; C12-C13-N14-H34 170°, 0.8
4: C1-C2-C3-C4 162°; C2-C3-C4-C5 109°; C1-C2-C10-C11 -49°; C11-C12-C13-N14 -98°; C12-C13-N14-H34 6°, 2.6
5: C1-C2-C3-C4 169°; C2-C3-C4-C5 -84°; C1-C2-C10-C11 27°; C11-C12-C13-N14 -98°; C12-C13-N14-H34 171°, 9.6

C[C@@H](Cc1cnncn1)[C@H]1C[C@@H](C(N)=O)N([C@H](C)Cl)[C@H]1Cl:

1: C1-C2-C3-C4 67°; C2-C3-C4-C5 -92°; C1-C2-C10-C11 62°; C11-C12-C13-N14 90°; C12-C13-N14-H34 -172°, 0.0
2: C1-C2-C3-C4 -68°; C2-C3-C4-C5 -78°; C1-C2-C10-C11 59°; C11-C12-C13-N14 89°; C12-C13-N14-H34 0°, 5.5
3: C1-C2-C3-C4 -61°; C2-C3-C4-C5 126°; C1-C2-C10-C11 62°; C11-C12-C13-N14 90°; C12-C13-N14-H34 -1°, 7.3
4: C1-C2-C3-C4 68°; C2-C3-C4-C5 -90°; C1-C2-C10-C11 60°; C11-C12-C13-N14 -93°; C12-C13-N14-H34 -5°, 18.6

C[C@@H](Cc1cnncn1)[C@@H]1C[C@H](C(N)=O)N([C@H](C)Cl)[C@H]1Cl:

1: C1-C2-C3-C4 -71°; C2-C3-C4-C5 -69°; C1-C2-C10-C11 170°; C11-C12-C13-N14 152°; C12-C13-N14-H34 179°, 0.0
2: C1-C2-C3-C4 176°; C2-C3-C4-C5 72°; C1-C2-C10-C11 60°; C11-C12-C13-N14 147°; C12-C13-N14-H34 9°, 8.3
3: C1-C2-C3-C4 -58°; C2-C3-C4-C5 -71°; C1-C2-C10-C11 65°; C11-C12-C13-N14 146°; C12-C13-N14-H34 10°, 9.2
4: C1-C2-C3-C4 -63°; C2-C3-C4-C5 117°; C1-C2-C10-C11 -178°; C11-C12-C13-N14 142°; C12-C13-N14-H34 173°, 11.3
5: C1-C2-C3-C4 -61°; C2-C3-C4-C5 118°; C1-C2-C10-C11 -165°; C11-C12-C13-N14 -90°; C12-C13-N14-H34 -9°, 12.7

C[C@](Cc1cscn1)(NO)OCSc1coc(CCO)c1:

1: C1-C2-C3-C4 70°; C2-C3-C4-C5 -94°; C1-C2-N9-O10 -45°; C2-N9-O10-H30 -102°; C1-C2-O11-C12 172°, 0.0
2: C1-C2-C3-C4 -62°; C2-C3-C4-C5 -83°; C1-C2-N9-O10 165°; C2-N9-O10-H30 111°; C1-C2-O11-C12 56°, 10.1
3: C1-C2-C3-C4 165°; C2-C3-C4-C5 -122°; C1-C2-N9-O10 62°; C2-N9-O10-H30 -125°; C1-C2-O11-C12 52°; hydrogen bond N9-H···N8 2.19 Å, 11.9
4: C1-C2-C3-C4 -48°; C2-C3-C4-C5 -76°; C1-C2-N9-O10 -59°; C2-N9-O10-H30 124°; C1-C2-O11-C12 56°, 14.6
5: C1-C2-C3-C4 64°; C2-C3-C4-C5 -84°; C1-C2-N9-O10 -63°; C2-N9-O10-H30 121°; C1-C2-O11-C12 -167°, 15.2